Deprotonation enthalpy by substituent, calculated (gas phase, 298.15 K, ±0.5 kcal/mol):

substituent: molecule | product | deprotonation enthalpy (kcal/mol)
- nitro: C#CC(N)C(=O)OC[N+](=O)[O-] | C#CC(N)C(=O)O[CH-][N+](=O)[O-] | 343.8
- acetyl: C#CC(N)C(=O)OCC(C)=O | C#CC(N)C(=O)O[CH-]C(C)=O | 356.7
- methylsulfonyl: C#CC(N)C(=O)OCS(C)(=O)=O | C#CC(N)C(=O)O[CH-]S(C)(=O)=O | 358.9
- methoxycarbonyl: C#CC(N)C(=O)OCC(=O)OC | C#CC(N)C(=O)O[CH-]C(=O)OC | 361.6
- carbamoyl: C#CC(N)C(=O)OCC(N)=O | C#CC(N)C(=O)O[CH-]C(N)=O | 366.1